## Reaction enthalpies from bond strengths, computed (isolated molecules, 298.15 K, bond dissociation enthalpies in kJ/mol, ±3 kJ/mol)

CC(C)(C)C1CCN([N+](=O)[O-])C1 + hydrogen peroxide, OO -> tert-butanol, CC(C)(C)O + O=[N+]([O-])N1CCC(O)C1; broken C-C in CC(C)(C)C1CCN([N+](=O)[O-])C1 353.1, O-O in hydrogen peroxide, OO 209.5; formed C-O in tert-butanol, CC(C)(C)O 402.1, C-O in O=[N+]([O-])N1CCC(O)C1 395.4; ΔH 562.6 - 797.5 = -234.9 kJ/mol

CC(C)(C)C1CCN(c2ccccc2)C1 + methane, C -> toluene, Cc1ccccc1 + CC(C)(C)C1CCNC1; broken C-N in CC(C)(C)C1CCN(c2ccccc2)C1 402.9, C-H in methane, C 438.0; formed C-C in toluene, Cc1ccccc1 431.1, N-H in CC(C)(C)C1CCNC1 383.5; ΔH 840.9 - 814.6 = 26.3 kJ/mol